Electron affinities of radicals (calculated, isolated molecules, 298.15 K, ±2 kJ/mol):

radical,anion,electron affinity (kJ/mol)
[NH]CC1CCCCC1=O,[NH-]CC1CCCCC1=O,110.3
NC[C]1CCCCC1=O,NC[C-]1CCCCC1=O,166.9
NCC1CCC[CH]C1=O,NCC1CCC[CH-]C1=O,171.6
O=C1[CH]CC(Br)CC1,O=C1[CH-]CC(Br)CC1,193.0
O=C1[CH]CC(CO)CC1,O=C1[CH-]CC(CO)CC1,169.5
[O]CC1CCC(=O)CC1,O=C1CCC(C[O-])CC1,209.9
O=C1[CH]CC(Cl)CC1,O=C1[CH-]CC(Cl)CC1,176.4
O=C1[CH]CC(O)CC1,O=C1[CH-]CC(O)CC1,171.4
[O]C1CCC(=O)CC1,O=C1CCC([O-])CC1,233.8
O=C1[CH]CC(O)CC1F,O=C1[CH-]CC(O)CC1F,206.4
[O]C1CCC(=O)C(F)C1,O=C1CCC([O-])CC1F,260.5
O=C1CCC(O)C[C]1F,O=C1CCC(O)C[C-]1F,172.9